# Vibrations (computed, isolated molecules, harmonic)

## CO[C@@H]1C[C@@H]1CN, C5H11NO

Vibrational wavenumbers, cm⁻¹: 82, 107, 180, 212, 223, 295, 353, 396, 505, 592, 766, 841, 864, 870, 956, 999, 1013, 1049, 1086, 1107, 1140, 1170, 1173, 1188, 1215, 1228, 1267, 1328, 1373, 1410, 1451, 1477, 1499, 1502, 1513, 1517, 1658, 3006, 3012, 3066, 3073, 3119, 3140, 3142, 3176, 3235, 3497, 3585
Zero-point energy: 422.6 kJ/mol
Entropy at 298.15 K (vibrations below 60 cm^-1 counted as 60): 365.2 J/(mol K)
Rotational constants (GHz): 4.188, 1.925, 1.493

## CO[C@@H]1C[C@@H]1Cc1ccccc1, C11H14O

Vibrational wavenumbers, cm⁻¹: 28, 62, 92, 111, 159, 205, 237, 297, 302, 379, 412, 468, 491, 559, 602, 629, 713, 746, 784, 819, 850, 865, 877, 921, 937, 992, 1002, 1007, 1019, 1028, 1050, 1054, 1094, 1106, 1139, 1143, 1172, 1174, 1189, 1201, 1224, 1233, 1246, 1269, 1321, 1341, 1367, 1391, 1426, 1477, 1484, 1490, 1499, 1502, 1517, 1534, 1632, 1654, 3006, 3045, 3068, 3095, 3117, 3138, 3142, 3160, 3167, 3177, 3186, 3194, 3205, 3233
Zero-point energy: 588.9 kJ/mol
Entropy at 298.15 K (vibrations below 60 cm^-1 counted as 60): 439.1 J/(mol K)
Rotational constants (GHz): 2.079, 0.516, 0.438

## CO[C@@H]1C[C@H]1Cc1ccccc1, C11H14O

Vibrational wavenumbers, cm⁻¹: 22, 43, 69, 123, 158, 190, 241, 308, 337, 355, 410, 437, 475, 526, 594, 629, 711, 757, 797, 817, 840, 858, 887, 921, 976, 986, 1000, 1004, 1018, 1023, 1050, 1067, 1087, 1108, 1124, 1133, 1173, 1183, 1188, 1198, 1219, 1233, 1247, 1262, 1324, 1333, 1356, 1366, 1430, 1475, 1488, 1492, 1498, 1509, 1514, 1532, 1632, 1654, 3003, 3032, 3063, 3077, 3097, 3143, 3145, 3157, 3167, 3169, 3185, 3194, 3207, 3241
Zero-point energy: 587.8 kJ/mol
Entropy at 298.15 K (vibrations below 60 cm^-1 counted as 60): 441.4 J/(mol K)
Rotational constants (GHz): 1.645, 0.580, 0.508

## CO[C@@H]1C[C@@H]1N(C)C, C6H13NO

Vibrational wavenumbers, cm⁻¹: 80, 102, 134, 200, 221, 257, 262, 300, 338, 379, 434, 520, 656, 754, 827, 852, 965, 1024, 1035, 1060, 1070, 1099, 1125, 1134, 1146, 1175, 1187, 1201, 1226, 1265, 1275, 1324, 1390, 1415, 1439, 1463, 1478, 1492, 1499, 1500, 1505, 1509, 1516, 1521, 2936, 2941, 3001, 3037, 3062, 3075, 3082, 3109, 3124, 3138, 3143, 3144, 3243
Zero-point energy: 492.8 kJ/mol
Entropy at 298.15 K (vibrations below 60 cm^-1 counted as 60): 390.6 J/(mol K)
Rotational constants (GHz): 3.750, 1.332, 1.132

## CO[C@@H]1C[C@H]1N(C)C, C6H13NO

Vibrational wavenumbers, cm⁻¹: 75, 121, 138, 179, 223, 256, 268, 297, 354, 421, 448, 487, 505, 797, 830, 950, 969, 990, 1037, 1065, 1075, 1108, 1115, 1124, 1136, 1180, 1187, 1200, 1234, 1258, 1263, 1316, 1341, 1420, 1440, 1465, 1473, 1490, 1499, 1504, 1504, 1509, 1516, 1522, 2944, 2950, 3001, 3049, 3060, 3076, 3078, 3123, 3123, 3128, 3142, 3154, 3252
Zero-point energy: 492.6 kJ/mol
Entropy at 298.15 K (vibrations below 60 cm^-1 counted as 60): 390.8 J/(mol K)
Rotational constants (GHz): 3.654, 1.315, 1.043

## CO[C@@H]1C[C@@H]1OC(C)=O, C6H10O3

Vibrational wavenumbers, cm⁻¹: 40, 54, 87, 136, 159, 179, 250, 287, 359, 416, 479, 590, 617, 703, 791, 805, 835, 937, 1011, 1032, 1062, 1072, 1088, 1114, 1131, 1160, 1170, 1193, 1228, 1269, 1291, 1381, 1410, 1415, 1477, 1481, 1488, 1501, 1505, 1526, 1802, 3015, 3067, 3090, 3122, 3142, 3149, 3154, 3183, 3193, 3252
Zero-point energy: 412.1 kJ/mol
Entropy at 298.15 K (vibrations below 60 cm^-1 counted as 60): 412.8 J/(mol K)
Rotational constants (GHz): 2.395, 1.294, 1.033